Calculated conformers (gas phase, atoms numbered as in the SMILES, hydrogens last, ±0.1 kcal/mol)

**NC(=O)[C@H](Oc1cccc2ccccc12)c1nc(CO)oc1CO**

conformer	shape	relative energy (kcal/mol)
1	H25-N1-C2-O3 -178°; N1-C2-C4-O5 5°; C2-C4-O5-C6 159°; C4-O5-C6-C7 98°; C2-C4-C16-N17 92°; hydrogen bond O24-H···O3 1.88 Å	0.00
2	H25-N1-C2-O3 10°; N1-C2-C4-O5 -175°; C2-C4-O5-C6 167°; C4-O5-C6-C7 -2°; C2-C4-C16-N17 -73°; hydrogen bond N1-H···N17 2.22 Å	0.09
3	H25-N1-C2-O3 9°; N1-C2-C4-O5 -177°; C2-C4-O5-C6 87°; C4-O5-C6-C7 -101°; C2-C4-C16-N17 -73°; hydrogen bond N1-H···N17 2.26 Å	1.88
4	H25-N1-C2-O3 -167°; N1-C2-C4-O5 4°; C2-C4-O5-C6 172°; C4-O5-C6-C7 -11°; C2-C4-C16-N17 -96°	2.40

**COC(=O)c1cc(NC(=O)c2ccnnc2)cc([N+](=O)[O-])c1**

conformer	shape	relative energy (kcal/mol)
1	C1-O2-C3-O4 0°; O2-C3-C5-C6 180°; C6-C7-N8-C9 170°; C7-N8-C9-O10 0°; N8-C9-C11-C12 159°	0.00
2	C1-O2-C3-O4 0°; O2-C3-C5-C6 -179°; C6-C7-N8-C9 -178°; C7-N8-C9-O10 1°; N8-C9-C11-C12 -164°	0.02
3	C1-O2-C3-O4 0°; O2-C3-C5-C6 0°; C6-C7-N8-C9 14°; C7-N8-C9-O10 0°; N8-C9-C11-C12 -158°	0.48
4	C1-O2-C3-O4 0°; O2-C3-C5-C6 0°; C6-C7-N8-C9 -168°; C7-N8-C9-O10 0°; N8-C9-C11-C12 -158°	0.72
5	C1-O2-C3-O4 0°; O2-C3-C5-C6 -180°; C6-C7-N8-C9 -169°; C7-N8-C9-O10 -1°; N8-C9-C11-C12 28°	0.75

**NC[C@H]1NC(=O)[C@H]1C1CCC1**

conformer	shape	relative energy (kcal/mol)
1	H12-N1-C2-C3 -171°; N1-C2-C3-N4 64°; C5-C7-C8-C9 178°	0.00
2	H12-N1-C2-C3 -74°; N1-C2-C3-N4 67°; C5-C7-C8-C9 34°	0.16
3	H12-N1-C2-C3 76°; N1-C2-C3-N4 -176°; C5-C7-C8-C9 -63°	0.33
4	H12-N1-C2-C3 169°; N1-C2-C3-N4 66°; C5-C7-C8-C9 -78°	0.57

**C=C[C@H]1CC[C@H](CC)C[C@H]1c1ccccc1**

conformer	shape	relative energy (kcal/mol)
1	C1-C2-C3-C4 118°; C5-C6-C7-C8 176°; C9-C10-C11-C12 34°; C2 on C3 axial; C7 on C6 axial; C11 on C10 equatorial	0.00
2	C1-C2-C3-C4 119°; C5-C6-C7-C8 65°; C9-C10-C11-C12 -147°; C2 on C3 axial; C7 on C6 axial; C11 on C10 equatorial	0.10
3	C1-C2-C3-C4 -129°; C5-C6-C7-C8 175°; C9-C10-C11-C12 -172°; C2 on C3 axial; C7 on C6 axial; C11 on C10 equatorial	2.30
4	C1-C2-C3-C4 -129°; C5-C6-C7-C8 62°; C9-C10-C11-C12 7°; C2 on C3 axial; C7 on C6 axial; C11 on C10 equatorial	2.32
5	C1-C2-C3-C4 114°; C5-C6-C7-C8 58°; C9-C10-C11-C12 -156°	3.40

**C=C[C@H]1CC[C@H](CC)C[C@@H]1c1ccccc1**

conformer	shape	relative energy (kcal/mol)
1	C1-C2-C3-C4 116°; C5-C6-C7-C8 174°; C9-C10-C11-C12 113°; C2 on C3 equatorial; C7 on C6 equatorial; C11 on C10 equatorial	0.00
2	C1-C2-C3-C4 116°; C5-C6-C7-C8 63°; C9-C10-C11-C12 -66°; C2 on C3 equatorial; C7 on C6 equatorial; C11 on C10 equatorial	0.02
3	C1-C2-C3-C4 -2°; C5-C6-C7-C8 173°; C9-C10-C11-C12 111°; C2 on C3 equatorial; C7 on C6 equatorial; C11 on C10 equatorial	0.24
4	C1-C2-C3-C4 117°; C5-C6-C7-C8 -62°; C9-C10-C11-C12 114°; C2 on C3 equatorial; C7 on C6 equatorial; C11 on C10 equatorial	0.82
5	C1-C2-C3-C4 -113°; C5-C6-C7-C8 64°; C9-C10-C11-C12 -78°; C2 on C3 equatorial; C7 on C6 equatorial; C11 on C10 equatorial	1.19

**C=C[C@H]1CC[C@@H](CC)C[C@H]1c1ccccc1**

conformer	shape	relative energy (kcal/mol)
1	C1-C2-C3-C4 120°; C5-C6-C7-C8 -175°; C9-C10-C11-C12 38°; C2 on C3 axial; C7 on C6 equatorial; C11 on C10 equatorial	0.00
2	C1-C2-C3-C4 121°; C5-C6-C7-C8 -64°; C9-C10-C11-C12 -146°; C2 on C3 axial; C7 on C6 equatorial; C11 on C10 equatorial	0.00
3	C1-C2-C3-C4 120°; C5-C6-C7-C8 62°; C9-C10-C11-C12 32°; C2 on C3 axial; C7 on C6 equatorial; C11 on C10 equatorial	0.78
4	C1-C2-C3-C4 -129°; C5-C6-C7-C8 -174°; C9-C10-C11-C12 -171°; C2 on C3 axial; C7 on C6 equatorial; C11 on C10 equatorial	2.22
5	C1-C2-C3-C4 -128°; C5-C6-C7-C8 62°; C9-C10-C11-C12 -171°; C2 on C3 axial; C7 on C6 equatorial; C11 on C10 equatorial	2.99